**Computed vibrations (isolated molecules, harmonic)**

**C/C=C/C=C\C=C/F, C7H9F**

Harmonic vibrations (cm^-1): 51, 102, 107, 190, 191, 209, 283, 360, 467, 540, 582, 747, 759, 792, 843, 917, 936, 972, 985, 1011, 1064, 1081, 1120, 1188, 1248, 1271, 1310, 1338, 1386, 1418, 1468, 1488, 1501, 1626, 1698, 1702, 3031, 3091, 3119, 3142, 3154, 3162, 3193, 3207, 3237
Zero-point energy: 366.6 kJ/mol
Entropy at 298.15 K (vibrations below 60 cm^-1 counted as 60): 389.0 J/(mol K)
Rotational constants (GHz): 8.890, 0.650, 0.608

**C/C=C/C=C\C=C\F, C7H9F**

Harmonic vibrations (cm^-1): 87, 87, 135, 164, 211, 215, 277, 317, 450, 494, 531, 646, 759, 831, 846, 927, 940, 973, 1007, 1052, 1064, 1118, 1146, 1189, 1259, 1267, 1311, 1333, 1349, 1417, 1453, 1488, 1500, 1632, 1700, 1706, 3031, 3091, 3119, 3141, 3151, 3160, 3172, 3202, 3213
Zero-point energy: 365.8 kJ/mol
Entropy at 298.15 K (vibrations below 60 cm^-1 counted as 60): 389.7 J/(mol K)
Rotational constants (GHz): 5.816, 0.659, 0.594

**C/C(=C\C(C)(C)C)P(C)C, C9H19P**

Harmonic vibrations (cm^-1): 33, 52, 100, 147, 170, 186, 197, 216, 221, 238, 241, 260, 290, 296, 312, 364, 368, 431, 438, 495, 512, 683, 719, 729, 774, 822, 863, 900, 908, 923, 949, 950, 962, 964, 1017, 1051, 1054, 1056, 1133, 1248, 1252, 1291, 1312, 1326, 1382, 1399, 1402, 1416, 1431, 1465, 1467, 1477, 1481, 1484, 1490, 1491, 1495, 1503, 1512, 1516, 1525, 1667, 3025, 3028, 3029, 3030, 3034, 3038, 3095, 3101, 3102, 3106, 3108, 3112, 3115, 3116, 3122, 3125, 3127, 3132, 3149
Zero-point energy: 680.4 kJ/mol
Entropy at 298.15 K (vibrations below 60 cm^-1 counted as 60): 482.8 J/(mol K)
Rotational constants (GHz): 2.031, 0.560, 0.552